## Computed enthalpies of isomers (gas phase, 298.15 K, ±0.3 kcal/mol)

### C8H14N2O3S

| isomer | enthalpy above the lowest of these (kcal/mol) |
| --- | --- |
| NS(=O)(=O)[C@@H]1O[C@@H]2C[C@H]3CCNC[C@@]312 | 0.0 |
| NS(=O)(=O)[C@@H]1O[C@H]2C[C@@H]3CCNC[C@@]321 | 0.8 |
| NS(=O)(=O)[C@@H]1O[C@@H]2C[C@@H]3CCNC[C@@]312 | 8.7 |

### C4H9BrSi

| isomer | enthalpy above the lowest of these (kcal/mol) |
| --- | --- |
| C=CC[C@@H]([SiH3])Br | 0.0 |
| [SiH3][C@@H]1CC[C@@H]1Br | 2.4 |

### C19H21N3OS

| isomer | enthalpy above the lowest of these (kcal/mol) |
| --- | --- |
| CC(C)[C@@]1([C@@H](C)c2cccc(Oc3ncns3)c2)Cc2cc[nH]c21 | 0.0 |
| CC(C)[C@@]1([C@H](C)c2cccc(Oc3ncns3)c2)Cc2cc[nH]c21 | 2.2 |